Tautomeric equilibria (computed, gas phase, 298.15 K, ±0.02 eV)

tautomer A: tautomer B; ΔH (A to B) (eV); ΔG (A to B) (eV); B at equilibrium (%)
- COC(O)C=CC(=O)C(F)F: COC(O)C=CC(O)=C(F)F; 0.541; 0.613; <1
- COC(O)C=CC(=O)CC(=O)O: COC(O)C=CC(O)=CC(=O)O; -0.211; -0.176; >99